Calculated conformers of FC(F)(F)OCCc1ccc(C(F)(F)F)cc1 (gas phase, atoms numbered as in the SMILES, hydrogens last, ±0.4 kJ/mol)

conformer,shape,ΔE (kJ/mol)
1,F1-C2-O5-C6 -180°; C2-O5-C6-C7 -180°; O5-C6-C7-C8 -180°; C6-C7-C8-C9 -88°; C10-C11-C12-F13 -90°,0.00
2,F1-C2-O5-C6 -63°; C2-O5-C6-C7 173°; O5-C6-C7-C8 -67°; C6-C7-C8-C9 -94°; C10-C11-C12-F13 -153°,0.08
3,F1-C2-O5-C6 -58°; C2-O5-C6-C7 101°; O5-C6-C7-C8 59°; C6-C7-C8-C9 -95°; C10-C11-C12-F13 -90°,3.50
4,F1-C2-O5-C6 78°; C2-O5-C6-C7 -69°; O5-C6-C7-C8 -173°; C6-C7-C8-C9 92°; C10-C11-C12-F13 89°,5.09
5,F1-C2-O5-C6 -45°; C2-O5-C6-C7 -66°; O5-C6-C7-C8 -59°; C6-C7-C8-C9 -6°; C10-C11-C12-F13 -90°,10.69